Computed positions (nm), relaxed molecules. Atoms in the order of the SMILES, hydrogens last

27
C10H12F2N2O
N 0.0835 0.2213 0.3814
C 0.0289 0.1510 0.2742
C -0.0374 0.2178 0.1712
C -0.0864 0.1473 0.0620
C -0.0710 0.0095 0.0524
C -0.1248 -0.0664 -0.0660
N -0.0211 -0.1379 -0.1388
C -0.0224 -0.2728 -0.1519
O 0.0597 -0.3366 -0.2149
C 0.0873 -0.0641 -0.1999
C 0.0575 -0.0325 -0.3443
F -0.0519 0.0486 -0.3521
F 0.1618 0.0358 -0.3976
C -0.0038 -0.0568 0.1551
C 0.0456 0.0125 0.2644
H 0.0958 0.1671 0.4651
H 0.0391 0.3095 0.4006
H -0.0499 0.3252 0.1765
H -0.1374 0.2008 -0.0171
H -0.1761 0.0022 -0.1335
H -0.1975 -0.1412 -0.0339
H -0.1066 -0.3197 -0.0989
H 0.1028 0.0291 -0.1456
H 0.1779 -0.1243 -0.1961
H 0.0384 -0.1208 -0.4049
H 0.0106 -0.1639 0.1495
H 0.0977 -0.0406 0.3431

Bonds of each atom but hydrogen, with their lengths:
N1: C2 0.1393, H16 0.1005, H17 0.1006
C2: N1 0.1393, C3 0.1395, C15 0.1398
C3: C2 0.1395, C4 0.1389, H18 0.1083
C4: C3 0.1389, C5 0.1390, H19 0.1083
C5: C4 0.1390, C6 0.1506, C14 0.1395
C6: C5 0.1506, N7 0.1455, H20 0.1091, H21 0.1091
N7: C6 0.1455, C8 0.1355, C10 0.1447
C8: N7 0.1355, O9 0.1216, H22 0.1100
O9: C8 0.1216
C10: N7 0.1447, C11 0.1508, H23 0.1090, H24 0.1088
C11: C10 0.1508, F12 0.1364, F13 0.1356, H25 0.1088
F12: C11 0.1364
F13: C11 0.1356
C14: C5 0.1395, C15 0.1385, H26 0.1082
C15: C2 0.1398, C14 0.1385, H27 0.1083

Double bond: C8=O9
Aromatic bonds: C2:C3, C2:C15, C3:C4, C4:C5, C5:C14, C14:C15

SMILES: Nc1ccc(CN(C=O)CC(F)F)cc1

32
C16H14O2
O 0.0296 0.2725 -0.1869
C 0.0949 0.1713 -0.1781
C 0.1206 0.0806 -0.2927
C 0.1050 -0.0524 -0.2936
C 0.0529 -0.1362 -0.1848
C -0.0523 -0.0937 -0.1036
C -0.1001 -0.1748 -0.0014
C -0.0435 -0.3000 0.0204
C 0.0599 -0.3444 -0.0616
C 0.1069 -0.2635 -0.1641
O 0.1567 0.1306 -0.0662
C 0.1351 0.2122 0.0513
C 0.0164 0.1638 0.1293
C 0.0334 0.0703 0.2312
C -0.0761 0.0231 0.3027
C -0.2039 0.0687 0.2720
C -0.2216 0.1617 0.1700
C -0.1119 0.2095 0.0991
H 0.1507 0.1319 -0.3831
H 0.1310 -0.1044 -0.3851
H -0.0984 0.0027 -0.1212
H -0.1810 -0.1398 0.0610
H -0.0805 -0.3631 0.0999
H 0.1035 -0.4420 -0.0457
H 0.1871 -0.2981 -0.2279
H 0.1228 0.3156 0.0202
H 0.2265 0.2011 0.1089
H 0.1328 0.0344 0.2545
H -0.0619 -0.0492 0.3818
H -0.2892 0.0321 0.3274
H -0.3207 0.1978 0.1463
H -0.1249 0.2817 0.0198

Bonds of each atom but hydrogen, with their lengths:
O1: C2 0.1208
C2: O1 0.1208, C3 0.1484, O11 0.1342
C3: C2 0.1484, C4 0.1339, H19 0.1082
C4: C3 0.1339, C5 0.1469, H20 0.1084
C5: C4 0.1469, C6 0.1395, C10 0.1398
C6: C5 0.1395, C7 0.1389, H21 0.1083
C7: C6 0.1389, C8 0.1391, H22 0.1080
C8: C7 0.1391, C9 0.1392, H23 0.1080
C9: C8 0.1392, C10 0.1388, H24 0.1081
C10: C5 0.1398, C9 0.1388, H25 0.1082
O11: C2 0.1342, C12 0.1447
C12: O11 0.1447, C13 0.1501, H26 0.1087, H27 0.1086
C13: C12 0.1501, C14 0.1393, C18 0.1395
C14: C13 0.1393, C15 0.1390, H28 0.1082
C15: C14 0.1390, C16 0.1391, H29 0.1081
C16: C15 0.1391, C17 0.1392, H30 0.1081
C17: C16 0.1392, C18 0.1391, H31 0.1081
C18: C13 0.1395, C17 0.1391, H32 0.1080

Double bonds: O1=C2, C3=C4
Aromatic bonds: C5:C6, C5:C10, C6:C7, C7:C8, C8:C9, C9:C10, C13:C14, C13:C18, C14:C15, C15:C16, C16:C17, C17:C18

SMILES: O=C(/C=C\c1ccccc1)OCc1ccccc1